# Interaction energies (calculated, isolated molecules, molecules kept rigid in the shapes that they have in contact, zero with the same shapes far apart, ±0.1 kcal/mol)

## dimethylamine (CNC) and methane (C), N···C

distance (Å)  energy (kcal/mol)
3.20          -0.5
3.40          -1.4
3.60          -1.6
3.80          -1.5
4.00          -1.3
4.30          -0.9
4.60          -0.6
5.10          -0.4
5.60          -0.2
6.60          -0.1
7.60          0.0
9.60          0.0

## CC(=O)[C@@H](O)F and fluoromethane (CF), C···F

distance (Å)  energy (kcal/mol)
2.44          -2.6
2.64          -4.6
2.84          -5.0
3.04          -4.8
3.24          -4.2
3.54          -3.3
3.84          -2.6
4.34          -1.7
4.84          -1.1
5.84          -0.6
6.84          -0.3
8.84          -0.1

## formate (O=C[O-]) and naphthalene (c1ccc2ccccc2c1), O···H

distance (Å)  energy (kcal/mol)
1.70          -8.1
1.90          -13.1
2.10          -14.2
2.30          -13.6
2.50          -12.3
2.80          -10.2
3.10          -8.2
3.60          -5.8
4.10          -4.2
5.10          -2.2
6.10          -1.2
8.10          -0.6

## CC[C@@H]1CC1=O and toluene (Cc1ccccc1), C···C

distance (Å)  energy (kcal/mol)
2.91          -2.8
3.11          -5.0
3.31          -5.6
3.51          -5.3
3.71          -4.6
4.01          -3.6
4.31          -2.7
4.81          -1.7
5.31          -1.1
6.31          -0.5
7.31          -0.2
9.31          -0.1

## COC(=O)CN and benzene (c1ccccc1), C···C

distance (Å)  energy (kcal/mol)
2.87          -2.5
3.07          -4.8
3.27          -5.3
3.47          -5.0
3.67          -4.4
3.97          -3.4
4.27          -2.6
4.77          -1.6
5.27          -1.0
6.27          -0.4
7.27          -0.2
9.27          -0.1

## C/N=C(/C)C=O and thiophene (c1ccsc1), N···S

distance (Å)  energy (kcal/mol)
3.22          -2.1
3.42          -4.2
3.62          -4.7
3.82          -4.5
4.02          -3.9
4.32          -3.0
4.62          -2.2
5.12          -1.3
5.62          -0.7
6.62          -0.3
7.62          -0.2
9.62          0.0